Isomers of C6H10N4O2S (computed, gas phase, 298.15 K, from a machine-learned potential, ±0.02 eV):

isomer,ΔH relative to the lowest isomer listed (eV)
O=S(=O)(c1nc[nH]n1)[C@@H]1CCNC1,0.000
O=S(=O)(Nc1cnc[nH]1)[C@@H]1CCN1,0.092
O=S(=O)(c1cn[nH]n1)[C@@H]1CCCN1,0.398